Bond dissociation enthalpies of CC1CCCC(C)C1, computed (isolated molecules, 298.15 K, ±1.9 kJ/mol):

bond	radicals formed	bond dissociation enthalpy (kJ/mol)
C-C	[CH3] + CC1C[CH]CCC1	373
C-H	C[C]1CCCC(C)C1 + [H]	407
C-H	CC1C[CH]CC(C)C1 + [H]	414
C-H	CC1[CH]CCC(C)C1 + [H]	415
C-H	CC1[CH]C(C)CCC1 + [H]	416
C-H	[CH2]C1CCCC(C)C1 + [H]	427